**Conformers (calculated, gas phase, atoms numbered as in the SMILES, hydrogens last, from a machine-learned potential, ±0.1 kcal/mol)**

**CS(=O)(=O)c1ccc(OC[C@]2(/C=N\O)CN2)c2ccccc12**

| conformer | shape | ΔE (kcal/mol) |
| --- | --- | --- |
| 1 | C1-S2-C5-C6 -107°; C7-C8-O9-C10 0°; C8-O9-C10-C11 -180°; O9-C10-C11-C12 -176°; C10-C11-C12-N13 -69° | 0.00 |
| 2 | C1-S2-C5-C6 -107°; C7-C8-O9-C10 0°; C8-O9-C10-C11 179°; O9-C10-C11-C12 -66°; C10-C11-C12-N13 -70° | 0.26 |
| 3 | C1-S2-C5-C6 107°; C7-C8-O9-C10 1°; C8-O9-C10-C11 179°; O9-C10-C11-C12 -57°; C10-C11-C12-N13 -72° | 1.16 |
| 4 | C1-S2-C5-C6 -107°; C7-C8-O9-C10 -3°; C8-O9-C10-C11 -178°; O9-C10-C11-C12 64°; C10-C11-C12-N13 -102° | 1.82 |

**CS(=O)(=O)c1ccc(OC[C@H]2OCC[C@H]3OC[C@H]32)o1**

| conformer | shape | ΔE (kcal/mol) |
| --- | --- | --- |
| 1 | C1-S2-C5-C6 -114°; C7-C8-O9-C10 -6°; C8-O9-C10-C11 -81°; O9-C10-C11-O12 173° | 0.00 |
| 2 | C1-S2-C5-C6 113°; C7-C8-O9-C10 0°; C8-O9-C10-C11 176°; O9-C10-C11-O12 -76° | 0.25 |
| 3 | C1-S2-C5-C6 113°; C7-C8-O9-C10 1°; C8-O9-C10-C11 178°; O9-C10-C11-O12 -73° | 0.49 |
| 4 | C1-S2-C5-C6 -112°; C7-C8-O9-C10 -176°; C8-O9-C10-C11 175°; O9-C10-C11-O12 174° | 0.61 |
| 5 | C1-S2-C5-C6 114°; C7-C8-O9-C10 -1°; C8-O9-C10-C11 -82°; O9-C10-C11-O12 174° | 0.66 |

**CS(=O)(=O)c1ccc(OC[C@H]2OCC[C@H]3OC[C@@H]32)o1**

| conformer | shape | ΔE (kcal/mol) |
| --- | --- | --- |
| 1 | C1-S2-C5-C6 -113°; C7-C8-O9-C10 -1°; C8-O9-C10-C11 -180°; O9-C10-C11-O12 -178°; C10 on C11 equatorial; O16 on C15 equatorial; C17 on C18 equatorial | 0.00 |
| 2 | C1-S2-C5-C6 -103°; C7-C8-O9-C10 -134°; C8-O9-C10-C11 -109°; O9-C10-C11-O12 -61°; C10 on C11 equatorial; O16 on C15 equatorial; C17 on C18 equatorial | 0.88 |
| 3 | C1-S2-C5-C6 114°; C7-C8-O9-C10 -12°; C8-O9-C10-C11 96°; O9-C10-C11-O12 -74°; C10 on C11 equatorial; O16 on C15 equatorial; C17 on C18 equatorial | 0.97 |
| 4 | C1-S2-C5-C6 -108°; C7-C8-O9-C10 -179°; C8-O9-C10-C11 -179°; O9-C10-C11-O12 71°; C10 on C11 equatorial; O16 on C15 equatorial; C17 on C18 equatorial | 1.30 |
| 5 | C1-S2-C5-C6 -109°; C7-C8-O9-C10 -140°; C8-O9-C10-C11 177°; O9-C10-C11-O12 -69°; C10 on C11 equatorial; O16 on C15 equatorial; C17 on C18 equatorial | 1.66 |

**CS(=O)(=O)c1ccc(S(=O)(=O)[C@H]2C[C@H](NO)NCN2)cc1C(F)F**

| conformer | shape | ΔE (kcal/mol) |
| --- | --- | --- |
| 1 | C1-S2-C5-C6 98°; C7-C8-S9-O10 25°; C8-S9-C12-C13 173°; C13-C14-N15-O16 -175°; C14-N15-O16-H35 -125°; S9 on C12 equatorial; N15 on C14 axial | 0.00 |
| 2 | C1-S2-C5-C6 97°; C7-C8-S9-O10 159°; C8-S9-C12-C13 179°; C13-C14-N15-O16 72°; C14-N15-O16-H35 -127°; S9 on C12 axial; N15 on C14 equatorial | 0.66 |
| 3 | C1-S2-C5-C6 96°; C7-C8-S9-O10 25°; C8-S9-C12-C13 -63°; C13-C14-N15-O16 176°; C14-N15-O16-H35 116° | 3.99 |
| 4 | C1-S2-C5-C6 -97°; C7-C8-S9-O10 -143°; C8-S9-C12-C13 180°; C13-C14-N15-O16 54°; C14-N15-O16-H35 123° | 4.38 |
| 5 | C1-S2-C5-C6 129°; C7-C8-S9-O10 -29°; C8-S9-C12-C13 66°; C13-C14-N15-O16 71°; C14-N15-O16-H35 -129°; S9 on C12 axial; N15 on C14 equatorial | 4.60 |